Torsional profiles, calculated (gas phase, the rest relaxed at each angle, atoms numbered as in the SMILES, hydrogens last, from a machine-learned potential, ±0.1 kcal/mol):

C=C(O)[C@@H]1CO1:

| C1-C2-C4-C5 angle (degrees) | energy (kcal/mol) |
| --- | --- |
| -150 | 0.6 |
| -120 | 0.4 |
| -90 | 2.9 |
| -60 | 3.8 |
| -30 | 4.6 |
| 0 | 6.4 |
| 30 | 6.4 |
| 60 | 4.6 |
| 90 | 4.6 |
| 120 | 6.5 |
| 150 | 7.5 |
| 180 | 4.5 |

CC(C)(C)/C=N/N:

| C1-C2-C5-N6 angle (degrees) | energy (kcal/mol) |
| --- | --- |
| -150 | 0.6 |
| -120 | 0.0 |
| -90 | 0.7 |
| -60 | 1.5 |
| -30 | 0.7 |
| 0 | 0.0 |
| 30 | 0.7 |
| 60 | 1.5 |
| 90 | 0.7 |
| 120 | 0.0 |
| 150 | 0.6 |
| 180 | 1.5 |